Tautomeric equilibria, computed (isolated molecules, 298.15 K, from a machine-learned potential, ±0.7 kcal/mol)

tautomer A: tautomer B; ΔH (A to B) (kcal/mol); ΔG (A to B) (kcal/mol)
CSc1cccc(S(=O)(=O)NCNC(C)=O)c1: CSc1cccc(S(=O)(=O)NCN=C(C)O)c1; 16.2; 16.3
CSc1cccc(S(=O)(=O)NCNC(C)=O)c1: C=C(O)NCNS(=O)(=O)c1cccc(SC)c1; 28.4; 28.4